# Computed reaction enthalpies from bond strengths (isolated molecules, 298.15 K, bond dissociation enthalpies in kJ/mol, from a machine-learned potential, ±1.9 kJ/mol)

C#CC=CC=C + chloromethane (CCl) → C#CC=C(C)C=C + hydrogen chloride (Cl); broken C-H in C#CC=CC=C 439, C-Cl in chloromethane (CCl) 350; formed C-C in C#CC=C(C)C=C 405, H-Cl in hydrogen chloride (Cl) 431; ΔH 789 - 836 = -47 kJ/mol